Calculated reaction enthalpies from bond strengths (gas phase, 298.15 K, bond dissociation enthalpies in kcal/mol, ±0.6 kcal/mol):

CC(C)C=CC(O)c1ccc(C(F)(F)F)cc1 + ClCl → OC(C=CCl)c1ccc(C(F)(F)F)cc1 + CC(C)Cl
Broken: C-C in CC(C)C=CC(O)c1ccc(C(F)(F)F)cc1 100.2, Cl-Cl in ClCl 57.8
Formed: C-Cl in OC(C=CCl)c1ccc(C(F)(F)F)cc1 95.0, C-Cl in CC(C)Cl 85.3
ΔH = 158.0 - 180.3 = -22.3 kcal/mol

CC=CC(O)Cl + BrBr → OC(Cl)C=CCBr + Br
Broken: C-H in CC=CC(O)Cl 87.3, Br-Br in BrBr 46.0
Formed: C-Br in OC(Cl)C=CCBr 55.6, H-Br in Br 87.2
ΔH = 133.3 - 142.8 = -9.5 kcal/mol